**Computed deprotonation enthalpies of CC#CC(O)(O)Cc1ccc(C(F)(F)F)cc1 (isolated molecules, 298.15 K, from a machine-learned potential, ±3 kJ/mol)**

{"ion_formed": "CC#CC([O-])(O)Cc1ccc(C(F)(F)F)cc1", "atom": "O", "deprotonation_enthalpy_kj_per_mol": 1460}